## Bond strengths (computed, isolated molecules, 298.15 K, machine-learned potential, ±2 kJ/mol)

### CC(C)c1ccc(C(C)C)o1

| bond | radicals formed | bond dissociation enthalpy (kJ/mol) |
| --- | --- | --- |
| C-C | methyl radical ([CH3]) + C[CH]c1ccc(C(C)C)o1 | 308.3 |
| C-C | isopropyl radical (C[CH]C) + CC(C)c1cc[c]o1 | 461.9 |
| C-H | [CH2]C(C)c1ccc(C(C)C)o1 + hydrogen atom ([H]) | 429.9 |
| C-H | C[C](C)c1ccc(C(C)C)o1 + hydrogen atom ([H]) | 345.6 |
| C-H | CC(C)c1[c]cc(C(C)C)o1 + hydrogen atom ([H]) | 499.7 |

### CC(C)(C[N+](=O)[O-])S(C)(=O)=O

| bond | radicals formed | bond dissociation enthalpy (kJ/mol) |
| --- | --- | --- |
| C-C | methyl radical ([CH3]) + C[C](C[N+](=O)[O-])S(C)(=O)=O | 358.7 |
| C-C | C[C](C)S(C)(=O)=O + [CH2][N+](=O)[O-] | 354.8 |
| C-S | C[C](C)C[N+](=O)[O-] + C[S](=O)=O | 275.3 |
| C-S | CC(C)(C[N+](=O)[O-])[S](=O)=O + methyl radical ([CH3]) | 293.8 |
| C-H | [CH2]C(C)(C[N+](=O)[O-])S(C)(=O)=O + hydrogen atom ([H]) | 422.9 |
| C-H | CC(C)([CH][N+](=O)[O-])S(C)(=O)=O + hydrogen atom ([H]) | 407.6 |
| C-H | [CH2]S(=O)(=O)C(C)(C)C[N+](=O)[O-] + hydrogen atom ([H]) | 436.3 |
| C-N | [CH2]C(C)(C)S(C)(=O)=O + O=[N+][O-] | 241.2 |

### CC#CCC(C)OC(=O)CCOC

| bond | radicals formed | bond dissociation enthalpy (kJ/mol) |
| --- | --- | --- |
| C-C | methyl radical ([CH3]) + [C]#CCC(C)OC(=O)CCOC | 525.4 |
| C-C | [C]#CC + [CH2]C(C)OC(=O)CCOC | 524.5 |
| C-C | [CH2]C#CC + C[CH]OC(=O)CCOC | 325.7 |
| C-C | CC#CC[CH]OC(=O)CCOC + methyl radical ([CH3]) | 382.0 |
| C-O | CC#CC[CH]C + COCCC([O])=O | 383.1 |
| C-O | CC#CCC(C)[O] + COCC[C]=O | 423.1 |
| C-C | CC#CCC(C)O[C]=O + [CH2]COC | 392.1 |
| C-C | [CH2]C(=O)OC(C)CC#CC + [CH2]OC | 347.3 |
| C-O | [CH2]CC(=O)OC(C)CC#CC + methoxy radical (C[O]) | 358.6 |
| C-O | CC#CCC(C)OC(=O)CC[O] + methyl radical ([CH3]) | 351.1 |
| C-H | [CH2]C#CCC(C)OC(=O)CCOC + hydrogen atom ([H]) | 380.5 |
| C-H | CC#C[CH]C(C)OC(=O)CCOC + hydrogen atom ([H]) | 374.6 |
| C-H | CC#CC[C](C)OC(=O)CCOC + hydrogen atom ([H]) | 418.8 |
| C-H | [CH2]C(CC#CC)OC(=O)CCOC + hydrogen atom ([H]) | 431.0 |
| C-H | CC#CCC(C)OC(=O)[CH]COC + hydrogen atom ([H]) | 398.0 |
| C-H | CC#CCC(C)OC(=O)C[CH]OC + hydrogen atom ([H]) | 399.9 |
| C-H | [CH2]OCCC(=O)OC(C)CC#CC + hydrogen atom ([H]) | 403.4 |

### CCCC(=O)OC(=O)Cc1ccncc1

| bond | radicals formed | bond dissociation enthalpy (kJ/mol) |
| --- | --- | --- |
| C-C | methyl radical ([CH3]) + [CH2]CC(=O)OC(=O)Cc1ccncc1 | 377.6 |
| C-C | ethyl radical ([CH2]C) + [CH2]C(=O)OC(=O)Cc1ccncc1 | 361.6 |
| C-C | [CH2]CC + O=[C]OC(=O)Cc1ccncc1 | 387.2 |
| C-O | CCC[C]=O + [O]C(=O)Cc1ccncc1 | 384.0 |
| C-O | CCCC([O])=O + O=[C]Cc1ccncc1 | 381.5 |
| C-C | CCCC(=O)O[C]=O + [CH2]c1ccncc1 | 328.7 |
| C-C | [CH2]C(=O)OC(=O)CCC + [c]1ccncc1 | 411.8 |
| C-H | [CH2]CCC(=O)OC(=O)Cc1ccncc1 + hydrogen atom ([H]) | 425.9 |
| C-H | C[CH]CC(=O)OC(=O)Cc1ccncc1 + hydrogen atom ([H]) | 415.7 |
| C-H | CC[CH]C(=O)OC(=O)Cc1ccncc1 + hydrogen atom ([H]) | 393.5 |
| C-H | CCCC(=O)OC(=O)[CH]c1ccncc1 + hydrogen atom ([H]) | 367.8 |
| C-H | CCCC(=O)OC(=O)Cc1[c]cncc1 + hydrogen atom ([H]) | 475.4 |
| C-H | CCCC(=O)OC(=O)Cc1c[c]ncc1 + hydrogen atom ([H]) | 449.7 |

### C=CC1C=CCC=C1

| bond | radicals formed | bond dissociation enthalpy (kJ/mol) |
| --- | --- | --- |
| C-C | vinyl radical ([CH]=C) + [CH]1C=CCC=C1 | 316.1 |
| C-H | [CH]=CC1C=CCC=C1 + hydrogen atom ([H]) | 465.2 |
| C-H | C=[C]C1C=CCC=C1 + hydrogen atom ([H]) | 455.1 |
| C-H | C=C[C]1C=CCC=C1 + hydrogen atom ([H]) | 281.3 |
| C-H | C=CC1[C]=CCC=C1 + hydrogen atom ([H]) | 461.5 |
| C-H | C=CC1C=[C]CC=C1 + hydrogen atom ([H]) | 458.6 |
| C-H | C=CC1C=C[CH]C=C1 + hydrogen atom ([H]) | 318.3 |

### COC(O)(CCC#N)c1ccc(C)cc1

| bond | radicals formed | bond dissociation enthalpy (kJ/mol) |
| --- | --- | --- |
| C-O | methyl radical ([CH3]) + Cc1ccc(C([O])(O)CCC#N)cc1 | 354.9 |
| C-O | methoxy radical (C[O]) + Cc1ccc([C](O)CCC#N)cc1 | 335.4 |
| C-O | CO[C](CCC#N)c1ccc(C)cc1 + hydroxyl radical ([OH]) | 383.5 |
| C-C | CO[C](O)c1ccc(C)cc1 + [CH2]CC#N | 343.7 |
| C-C | [CH2]C(O)(OC)c1ccc(C)cc1 + [CH2]C#N | 358.0 |
| C-C | [CH2]CC(O)(OC)c1ccc(C)cc1 + [C]#N | 506.3 |
| C-C | CO[C](O)CCC#N + Cc1cc[c]cc1 | 424.2 |
| C-C | COC(O)(CCC#N)c1cc[c]cc1 + methyl radical ([CH3]) | 433.1 |
| C-H | [CH2]OC(O)(CCC#N)c1ccc(C)cc1 + hydrogen atom ([H]) | 411.0 |
| O-H | COC([O])(CCC#N)c1ccc(C)cc1 + hydrogen atom ([H]) | 450.0 |
| C-H | COC(O)([CH]CC#N)c1ccc(C)cc1 + hydrogen atom ([H]) | 425.4 |
| C-H | COC(O)(C[CH]C#N)c1ccc(C)cc1 + hydrogen atom ([H]) | 391.3 |
| C-H | COC(O)(CCC#N)c1[c]cc(C)cc1 + hydrogen atom ([H]) | 470.8 |
| C-H | COC(O)(CCC#N)c1c[c]c(C)cc1 + hydrogen atom ([H]) | 470.7 |
| C-H | [CH2]c1ccc(C(O)(CCC#N)OC)cc1 + hydrogen atom ([H]) | 376.9 |